# Reaction thermochemistry (computed, gas phase, 298.15 K, ±3 kJ/mol)

{"reaction": "C=Cc1cccc(C=CCO)c1 + O (water) = CC(O)c1cccc(C=CCO)c1", "reaction_enthalpy_kj_per_mol": -41}
{"reaction": "C#CCCC(=O)C(=O)O + [H][H] (hydrogen) = C=CCCC(=O)C(=O)O", "reaction_enthalpy_kj_per_mol": -169}
{"reaction": "CCC(C=O)C=CC(=O)O = C=CC(C=O)CC + O=C=O (carbon dioxide)", "reaction_enthalpy_kj_per_mol": -20}